## Computed bond dissociation enthalpies of FC1CCC(CCn2cccc2)CC1 (gas phase, 298.15 K, ±0.03 eV)

| bond | radicals formed | bond dissociation enthalpy (eV) |
| --- | --- | --- |
| C-H | FC1CCC(CCn2[c]ccc2)CC1 + hydrogen atom ([H]) | 5.184 |
| C-H | FC1CCC(CCn2c[c]cc2)CC1 + hydrogen atom ([H]) | 5.164 |
| C-F | fluorine atom ([F]) + [CH]1CCC(CCn2cccc2)CC1 | 5.014 |
| C-H | FC1[CH]CC(CCn2cccc2)CC1 + hydrogen atom ([H]) | 4.343 |
| C-H | FC1CCC([CH]Cn2cccc2)CC1 + hydrogen atom ([H]) | 4.310 |
| C-H | FC1C[CH]C(CCn2cccc2)CC1 + hydrogen atom ([H]) | 4.301 |
| C-H | F[C]1CCC(CCn2cccc2)CC1 + hydrogen atom ([H]) | 4.274 |
| C-H | FC1CC[C](CCn2cccc2)CC1 + hydrogen atom ([H]) | 4.198 |
| C-H | FC1CCC(C[CH]n2cccc2)CC1 + hydrogen atom ([H]) | 4.034 |
| C-C | FC1CC[CH]CC1 + [CH2]Cn1cccc1 | 3.926 |
| C-C | [CH2]C1CCC(F)CC1 + [CH2]n1cccc1 | 3.633 |
| C-N | [CH2]CC1CCC(F)CC1 + C1=C[N]C=C1 | 3.533 |